Effects of one substituent (calculated, gas phase, 298.15 K, ±2 kJ/mol)

**Bond dissociation enthalpy**

substituent	molecule	product	bond dissociation enthalpy (kJ/mol)
hydroxy	N#CCNC(=S)NO	N#CCNC(=S)[N]O + [H]	335.5
trifluoromethoxy	N#CCNC(=S)NOC(F)(F)F	N#CCNC(=S)[N]OC(F)(F)F + [H]	361.8
chloro	N#CCNC(=S)NCl	N#CCNC(=S)[N]Cl + [H]	374.6
4-cyanophenyl	N#CCNC(=S)Nc1ccc(C#N)cc1	N#CCNC(=S)[N]c1ccc(C#N)cc1 + [H]	378.0
isopropyl	CC(C)NC(=S)NCC#N	CC(C)[N]C(=S)NCC#N + [H]	403.2

**Deprotonation enthalpy**

substituent	molecule	product	deprotonation enthalpy (kJ/mol)
formyl	CSCCC(C)C=O	CSCC[C-](C)C=O	1501.6
acetyl	CSCCC(C)C(C)=O	CSCC[C-](C)C(C)=O	1525.0
carboxy	CSCCC(C)C(=O)O	CSCC[C-](C)C(=O)O	1526.0
methylsulfonyl	CSCCC(C)S(C)(=O)=O	CSCC[C-](C)S(C)(=O)=O	1535.8
cyano	CSCCC(C)C#N	CSCC[C-](C)C#N	1558.3

**Proton affinity**

substituent	molecule	product	proton affinity (kJ/mol)
bromo	N#Cc1nccc(Br)n1	N#Cc1nc(Br)cc[nH+]1	827.3
H	N#Cc1ncccn1	N#Cc1nccc[nH+]1	831.5
hydroxy	N#Cc1nccc(O)n1	N#Cc1nc(O)cc[nH+]1	852.5
methoxy	COc1ccnc(C#N)n1	COc1cc[nH+]c(C#N)n1	871.9
acetamido	CC(=O)Nc1ccnc(C#N)n1	CC(=O)Nc1cc[nH+]c(C#N)n1	879.8